Bond strengths of O=C(CS)NCCO, calculated (gas phase, 298.15 K, ±1.9 kJ/mol):

bond  radicals formed                           bond dissociation enthalpy (kJ/mol)
N-H   O=C(CS)[N]CCO + [H] (hydrogen atom)       456.0
O-H   [O]CCNC(=O)CS + [H] (hydrogen atom)       450.1
C-N   [NH]C(=O)CS + [CH2]CO                     418.1
C-N   O=[C]CS + [NH]CCO                         411.4
C-O   [CH2]CNC(=O)CS + [OH] (hydroxyl radical)  404.7
C-H   O=C(CS)N[CH]CO + [H] (hydrogen atom)      392.5
C-H   O=C(CS)NC[CH]O + [H] (hydrogen atom)      387.3
C-H   O=C([CH]S)NCCO + [H] (hydrogen atom)      378.5
S-H   O=C(C[S])NCCO + [H] (hydrogen atom)       364.1
C-C   O=[C]NCCO + [CH2]S                        346.6
C-C   [CH2]NC(=O)CS + [CH2]O                    343.8
C-S   [CH2]C(=O)NCCO + [SH] (sulfanyl radical)  299.9